Computed conformers (gas phase, atoms numbered as in the SMILES, hydrogens last, machine-learned potential, ±0.1 kcal/mol)

CC(C)c1cscc1CO

conformer: shape | relative energy (kcal/mol)
1: C1-C2-C4-C5 54°; C7-C8-C9-O10 114°; C8-C9-O10-H22 -54° | 0.00
2: C1-C2-C4-C5 96°; C7-C8-C9-O10 -13°; C8-C9-O10-H22 -62° | 0.67
3: C1-C2-C4-C5 85°; C7-C8-C9-O10 -114°; C8-C9-O10-H22 -177° | 0.99
4: C1-C2-C4-C5 -97°; C7-C8-C9-O10 119°; C8-C9-O10-H22 -55° | 1.27
5: C1-C2-C4-C5 62°; C7-C8-C9-O10 1°; C8-C9-O10-H22 -179° | 1.74

COCN(CC(=O)c1nn[nH]n1)c1c(C)ccc2nnncc12

1: C1-O2-C3-N4 -179°; O2-C3-N4-C5 69°; C3-N4-C5-C6 170°; N4-C5-C6-O7 130°; C5-C6-C8-N9 153° | 0.00
2: C1-O2-C3-N4 -179°; O2-C3-N4-C5 73°; C3-N4-C5-C6 86°; N4-C5-C6-O7 -2°; C5-C6-C8-N9 2° | 0.58
3: C1-O2-C3-N4 75°; O2-C3-N4-C5 75°; C3-N4-C5-C6 76°; N4-C5-C6-O7 -3°; C5-C6-C8-N9 174° | 1.48
4: C1-O2-C3-N4 -72°; O2-C3-N4-C5 -66°; C3-N4-C5-C6 81°; N4-C5-C6-O7 41°; C5-C6-C8-N9 2° | 1.49
5: C1-O2-C3-N4 -70°; O2-C3-N4-C5 -67°; C3-N4-C5-C6 71°; N4-C5-C6-O7 61°; C5-C6-C8-N9 179° | 2.14